Bonds broken and formed, calculated (gas phase, 298.15 K, bond dissociation enthalpies in kJ/mol, from a machine-learned potential, ±2 kJ/mol):

CNc1cn[nH]n1 + N → CN + Nc1cn[nH]n1
Broken: C-N in CNc1cn[nH]n1 304.9, N-H in N 448.6
Formed: C-N in CN 352.4, N-H in Nc1cn[nH]n1 383.1
ΔH = 753.5 - 735.5 = 18.0 kJ/mol

CNc1cnc[nH]1 + CCl → C + ClCNc1cnc[nH]1
Broken: H-C in CNc1cnc[nH]1 389.0, C-Cl in CCl 349.7
Formed: H-C in C 438.0, C-Cl in ClCNc1cnc[nH]1 340.1
ΔH = 738.7 - 778.1 = -39.4 kJ/mol